# Tautomers (calculated, gas phase, 298.15 K, ±0.013 to 0.03 eV)

tautomer A                          tautomer B                          ΔH (A to B) (eV)  ΔG (A to B) (eV)
C=C(C)CC(=O)c1ccc([N+](=O)[O-])cc1  C=C(C)C=C(O)c1ccc([N+](=O)[O-])cc1  0.253             0.261
C=C(C)CC(=O)c1ccc([N+](=O)[O-])cc1  CC(C)=CC(=O)c1ccc([N+](=O)[O-])cc1  -0.131            -0.150
C=C(C)CC=O                          C=C(C)C=CO                          0.184             0.227
C=CC(=O)CC(=C)C                     C=CC(=O)C=C(C)C                     -0.120            -0.139
C=CC(=O)CC(=C)C                     C=CC(O)=CC(=C)C                     0.249             0.269